Reaction thermochemistry (calculated, isolated molecules, 298.15 K, ±2 kJ/mol)

| reaction | heat of reaction (kJ/mol) |
| --- | --- |
| COCOC(=O)C(O)Br + N = COCOC(=O)C(N)O + Br | 1 |
| COCOC(=O)C(O)Br = COCOC(=O)C(=O)Br + [H][H] | 91 |